**Isomers, computed (isolated molecules, 298.15 K, from a machine-learned potential, ±0.6 kcal/mol)**

**C10H9N3O2**

isomer	enthalpy above the lowest of these (kcal/mol)
N[C@@H](C(=O)O)c1ccnc2ccncc12	0.0
O=C(O)Cc1cc(-c2ccncc2)[nH]n1	6.9
CC(=O)Nc1cc(-c2ccncc2)no1	31.3
NCc1ccc2ccc([N+](=O)[O-])nc2c1	68.4

**C8H14O3**

isomer	enthalpy above the lowest of these (kcal/mol)
CC[C@@H](CC(C)=O)OC(C)=O	0.0
CC(C)(C)[C@@H]1O[C@H]1CC(=O)O	17.6
CO[C@@H]1C(=O)OC[C@@H]1C(C)C	17.6
C=CC[C@@H](CCO)OC(C)=O	20.4
C=C(C)C[C@@H](OC)OC(C)=O	21.7
C=C[C@@H](CO)OC(=O)CCC	21.9
CO[C@@H](CC1CC1)OC(C)=O	31.0
C=C[C@@H](C)OC(=O)CCOC	31.5
C=C(CO)CO/C=C\CCO	55.2
C=C(CCO)CO/C=C\OC	67.9
C=C(COC)CO/C=C\CO	68.2
C=C[C@@H](OC)OC/C=C/OC	71.1